Bond dissociation enthalpy by substituent, computed (gas phase, 298.15 K, ±2 kJ/mol):

substituent: molecule | product | bond dissociation enthalpy (kJ/mol)
- ethyl: CCCCCCCC(=O)O | [CH2]CCCC + [CH2]CC(=O)O | 371
- aminomethyl: NCCCCCCC(=O)O | [CH2]CCCN + [CH2]CC(=O)O | 371
- cyclopropyl: O=C(O)CCCCCC1CC1 | [CH2]CC(=O)O + [CH2]CCC1CC1 | 373
- hydroxymethyl: O=C(O)CCCCCCO | [CH2]CC(=O)O + [CH2]CCCO | 374
- tert-butyl: CC(C)(C)CCCCCC(=O)O | [CH2]CCC(C)(C)C + [CH2]CC(=O)O | 374
- carbamoyl: NC(=O)CCCCCC(=O)O | [CH2]CCC(N)=O + [CH2]CC(=O)O | 376
- methylsulfonyl: CS(=O)(=O)CCCCCC(=O)O | [CH2]CCS(C)(=O)=O + [CH2]CC(=O)O | 376
- acetamido: CC(=O)NCCCCCC(=O)O | [CH2]CCNC(C)=O + [CH2]CC(=O)O | 384

- tert-butyl: CC(C)(C)C(NC(=O)c1ccccc1)[N+](=O)[O-] | CC(C)(C)C(NC(=O)c1c[c]ccc1)[N+](=O)[O-] + [H] | 473
- dimethylamino: CN(C)C(NC(=O)c1ccccc1)[N+](=O)[O-] | CN(C)C(NC(=O)c1c[c]ccc1)[N+](=O)[O-] + [H] | 473
- carbamoyl: NC(=O)C(NC(=O)c1ccccc1)[N+](=O)[O-] | NC(=O)C(NC(=O)c1c[c]ccc1)[N+](=O)[O-] + [H] | 473
- methoxycarbonyl: COC(=O)C(NC(=O)c1ccccc1)[N+](=O)[O-] | COC(=O)C(NC(=O)c1c[c]ccc1)[N+](=O)[O-] + [H] | 473
- methylthio: CSC(NC(=O)c1ccccc1)[N+](=O)[O-] | CSC(NC(=O)c1c[c]ccc1)[N+](=O)[O-] + [H] | 473
- carboxy: O=C(NC(C(=O)O)[N+](=O)[O-])c1ccccc1 | O=C(NC(C(=O)O)[N+](=O)[O-])c1c[c]ccc1 + [H] | 474
- formyl: O=CC(NC(=O)c1ccccc1)[N+](=O)[O-] | O=CC(NC(=O)c1c[c]ccc1)[N+](=O)[O-] + [H] | 474
- cyano: N#CC(NC(=O)c1ccccc1)[N+](=O)[O-] | N#CC(NC(=O)c1c[c]ccc1)[N+](=O)[O-] + [H] | 474

- aminomethyl: COCNC(=O)NCCN | COC[NH] + NCCN[C]=O | 398
- vinyl: C=CCNC(=O)NCOC | C=CCN[C]=O + COC[NH] | 399
- amino: COCNC(=O)NCN | COC[NH] + NCN[C]=O | 402
- formyl: COCNC(=O)NCC=O | COC[NH] + O=[C]NCC=O | 402
- acetoxy: COCNC(=O)NCOC(C)=O | COC[NH] + CC(=O)OCN[C]=O | 405
- fluoro: COCNC(=O)NCF | COC[NH] + O=[C]NCF | 407
- chloro: COCNC(=O)NCCl | COC[NH] + O=[C]NCCl | 407
- trifluoromethyl: COCNC(=O)NCC(F)(F)F | COC[NH] + O=[C]NCC(F)(F)F | 408